Bonds broken and formed (calculated, gas phase, 298.15 K, bond dissociation enthalpies in kJ/mol, ±2 kJ/mol)

ClC[SiH2]c1ccc(Cl)cc1 + hydrogen peroxide (OO) → Oc1ccc(Cl)cc1 + O[SiH2]CCl
Broken: C-Si in ClC[SiH2]c1ccc(Cl)cc1 422.0, O-O in hydrogen peroxide (OO) 209.5
Formed: C-O in Oc1ccc(Cl)cc1 466.6, Si-O in O[SiH2]CCl 535.7
ΔH = 631.5 - 1002.3 = -370.8 kJ/mol

Cl[SiH2]Cc1ccc(Cl)cc1 + hydrogen bromide (Br) → Clc1ccc(C[SiH2]Br)cc1 + hydrogen chloride (Cl)
Broken: Si-Cl in Cl[SiH2]Cc1ccc(Cl)cc1 470.8, Br-H in hydrogen bromide (Br) 364.7
Formed: Si-Br in Clc1ccc(C[SiH2]Br)cc1 402.0, Cl-H in hydrogen chloride (Cl) 431.1
ΔH = 835.5 - 833.1 = 2.4 kJ/mol

FC(F)(F)OC[SiH3] + water (O) → O[SiH2]COC(F)(F)F + hydrogen ([H][H])
Broken: Si-H in FC(F)(F)OC[SiH3] 389.2, O-H in water (O) 496.4
Formed: Si-O in O[SiH2]COC(F)(F)F 536.6, H-H in hydrogen ([H][H]) 435.4
ΔH = 885.6 - 972.0 = -86.4 kJ/mol